Conformers (calculated, gas phase, atoms numbered as in the SMILES, hydrogens last, from a machine-learned potential, ±0.4 kJ/mol)

COC(=O)[C@@H](O)[C@@H](O)COc1ccccc1:

conformer: shape | ΔE (kJ/mol)
1: C1-O2-C3-O4 0°; O2-C3-C5-O6 166°; C3-C5-O6-H21 47°; C3-C5-C7-O8 -173°; C5-C7-O8-H23 44°; hydrogen bond O8-H···O6 2.20 Å | 0.0
2: C1-O2-C3-O4 1°; O2-C3-C5-O6 -17°; C3-C5-O6-H21 62°; C3-C5-C7-O8 -62°; C5-C7-O8-H23 178° | 3.0
3: C1-O2-C3-O4 -4°; O2-C3-C5-O6 150°; C3-C5-O6-H21 25°; C3-C5-C7-O8 53°; C5-C7-O8-H23 79°; hydrogen bond O6-H···O4 2.14 Å | 3.5
4: C1-O2-C3-O4 -2°; O2-C3-C5-O6 179°; C3-C5-O6-H21 -6°; C3-C5-C7-O8 -55°; C5-C7-O8-H23 -58°; hydrogen bond O6-H···O4 2.02 Å | 6.4

COC(=O)[C@@H](O)[C@H](O)COc1ccccc1:

1: C1-O2-C3-O4 -1°; O2-C3-C5-O6 -178°; C3-C5-O6-H21 -8°; C3-C5-C7-O8 -63°; C5-C7-O8-H23 -47°; hydrogen bond O6-H···O4 2.03 Å; hydrogen bond O8-H···O6 2.26 Å | 0.0
2: C1-O2-C3-O4 -6°; O2-C3-C5-O6 152°; C3-C5-O6-H21 26°; C3-C5-C7-O8 179°; C5-C7-O8-H23 48°; hydrogen bond O6-H···O4 2.17 Å; hydrogen bond O8-H···O6 2.28 Å | 4.2
3: C1-O2-C3-O4 -8°; O2-C3-C5-O6 176°; C3-C5-O6-H21 0°; C3-C5-C7-O8 72°; C5-C7-O8-H23 -63°; hydrogen bond O6-H···O4 2.03 Å | 6.8
4: C1-O2-C3-O4 1°; O2-C3-C5-O6 -14°; C3-C5-O6-H21 59°; C3-C5-C7-O8 -66°; C5-C7-O8-H23 -169° | 10.3

FC(F)(F)CSSCc1ccccc1:

1: F1-C2-C5-S6 61°; C2-C5-S6-S7 -86°; C5-S6-S7-C8 -89°; S6-S7-C8-C9 61°; S7-C8-C9-C10 73° | 0.0
2: F1-C2-C5-S6 -64°; C2-C5-S6-S7 93°; C5-S6-S7-C8 -93°; S6-S7-C8-C9 -54°; S7-C8-C9-C10 101° | 4.0
3: F1-C2-C5-S6 65°; C2-C5-S6-S7 -88°; C5-S6-S7-C8 96°; S6-S7-C8-C9 -178°; S7-C8-C9-C10 90° | 6.4
4: F1-C2-C5-S6 60°; C2-C5-S6-S7 87°; C5-S6-S7-C8 88°; S6-S7-C8-C9 60°; S7-C8-C9-C10 72° | 10.3
5: F1-C2-C5-S6 61°; C2-C5-S6-S7 87°; C5-S6-S7-C8 89°; S6-S7-C8-C9 178°; S7-C8-C9-C10 -93° | 10.5

CC(C)c1ccc(C2CC2)cc1:

1: C1-C2-C4-C5 118°; C6-C7-C8-C9 145° | 0.0
2: C1-C2-C4-C5 62°; C6-C7-C8-C9 126° | 3.7

Cc1cc(F)ccc1C(=O)c1ccccc1N:

1: C7-C8-C9-O10 -128°; C8-C9-C11-C12 18°; C15-C16-N17-H28 15°; hydrogen bond N17-H···O10 1.92 Å | 0.0
2: C7-C8-C9-O10 58°; C8-C9-C11-C12 14°; C15-C16-N17-H28 14°; hydrogen bond N17-H···O10 1.92 Å | 2.0
3: C7-C8-C9-O10 145°; C8-C9-C11-C12 140°; C15-C16-N17-H28 162° | 19.7

O=C(c1cnccc1C#CC1CCCC1)c1cnoc1C(=O)O:

1: O1-C2-C3-C4 46°; O1-C2-C16-C17 -158°; O19-C20-C21-O22 -14°; C20-C21-O23-H37 2°; hydrogen bond O23-H···O1 1.69 Å | 0.0
2: O1-C2-C3-C4 45°; O1-C2-C16-C17 -161°; O19-C20-C21-O22 -10°; C20-C21-O23-H37 0°; hydrogen bond O23-H···O1 1.67 Å | 6.1
3: O1-C2-C3-C4 35°; O1-C2-C16-C17 34°; O19-C20-C21-O22 19°; C20-C21-O23-H37 -178° | 11.5
4: O1-C2-C3-C4 33°; O1-C2-C16-C17 30°; O19-C20-C21-O22 -161°; C20-C21-O23-H37 -179° | 15.9